## Geometry, computed (isolated molecules, Å, at the energy minimum)

### CC(=O)Nc1cccc(C(=O)NCO)c1, C10H12N2O3

27
C10H12N2O3
C -2.895 1.498 -3.193
C -2.060 0.968 -2.053
O -2.534 0.268 -1.179
N -0.738 1.324 -2.111
C 0.307 0.929 -1.257
C 1.611 1.239 -1.649
C 2.686 0.896 -0.843
C 2.477 0.232 0.358
C 1.178 -0.083 0.746
C 0.999 -0.803 2.043
O 1.887 -0.845 2.885
N -0.197 -1.414 2.252
C -0.360 -2.185 3.464
O 0.492 -3.297 3.530
C 0.088 0.270 -0.049
H -3.035 0.698 -3.920
H -2.444 2.352 -3.693
H -3.871 1.774 -2.805
H -0.463 1.882 -2.899
H 1.780 1.752 -2.588
H 3.689 1.144 -1.158
H 3.296 -0.046 1.004
H -0.788 -1.609 1.464
H -1.379 -2.558 3.493
H -0.187 -1.516 4.306
H 1.383 -2.937 3.598
H -0.925 0.069 0.254

Rotational constants (GHz): 0.954, 0.331, 0.252

### CC(=O)OCNC(=O)c1cccc(C#N)c1, C11H10N2O3

26
C11H10N2O3
C 4.107 0.514 -1.559
C 3.048 -0.489 -1.226
O 2.983 -1.131 -0.205
O 2.134 -0.584 -2.210
C 1.084 -1.532 -1.947
N 0.250 -1.131 -0.867
C -0.912 -0.446 -1.076
O -1.376 -0.255 -2.184
C -1.611 0.045 0.156
C -2.980 0.289 0.058
C -3.691 0.757 1.155
C -3.038 1.004 2.356
C -1.665 0.779 2.450
C -0.977 1.055 3.678
N -0.420 1.279 4.669
C -0.949 0.295 1.353
H 3.661 1.507 -1.561
H 4.896 0.467 -0.818
H 4.500 0.327 -2.555
H 1.536 -2.494 -1.725
H 0.495 -1.558 -2.855
H 0.602 -1.273 0.062
H -3.466 0.110 -0.890
H -4.753 0.935 1.075
H -3.578 1.373 3.215
H 0.119 0.155 1.452

Rotational constants (GHz): 0.797, 0.299, 0.229